## Tautomers, calculated (gas phase, 298.15 K, ±0.018 eV)

{"tautomer_a": "NC(C=O)C(=O)OCF", "tautomer_b": "NC(=CO)C(=O)OCF", "delta_h_a_to_b_ev": -0.039, "delta_g_a_to_b_ev": -0.003}
{"tautomer_a": "NC(C=O)C(=O)OCF", "tautomer_b": "N=C(CO)C(=O)OCF", "delta_h_a_to_b_ev": 0.162, "delta_g_a_to_b_ev": 0.180}
{"tautomer_a": "NC(C=O)C(=O)OCF", "tautomer_b": "NC(C=O)=C(O)OCF", "delta_h_a_to_b_ev": 0.286, "delta_g_a_to_b_ev": 0.324}
{"tautomer_a": "NC(C=O)C(=O)OCF", "tautomer_b": "N=C(C=O)C(O)OCF", "delta_h_a_to_b_ev": 0.755, "delta_g_a_to_b_ev": 0.779}
{"tautomer_a": "NC(C=O)C(=O)OCO", "tautomer_b": "NC(=CO)C(=O)OCO", "delta_h_a_to_b_ev": -0.105, "delta_g_a_to_b_ev": -0.094}
{"tautomer_a": "NC(C=O)C(=O)OCO", "tautomer_b": "N=C(CO)C(=O)OCO", "delta_h_a_to_b_ev": 0.144, "delta_g_a_to_b_ev": 0.158}
{"tautomer_a": "NC(C=O)C(=O)OCO", "tautomer_b": "NC(C=O)=C(O)OCO", "delta_h_a_to_b_ev": 0.533, "delta_g_a_to_b_ev": 0.553}
{"tautomer_a": "NC(C=O)C(=O)OCO", "tautomer_b": "N=C(C=O)C(O)OCO", "delta_h_a_to_b_ev": 0.910, "delta_g_a_to_b_ev": 0.904}
{"tautomer_a": "NC(C=O)C(=O)OCS", "tautomer_b": "N=C(C=O)C(O)OCS", "delta_h_a_to_b_ev": 0.866, "delta_g_a_to_b_ev": 0.883}
{"tautomer_a": "NC(C=O)C(=O)OCS", "tautomer_b": "NC(C=O)=C(O)OCS", "delta_h_a_to_b_ev": 0.545, "delta_g_a_to_b_ev": 0.558}
{"tautomer_a": "NC(C=O)C(=O)OCS", "tautomer_b": "N=C(CO)C(=O)OCS", "delta_h_a_to_b_ev": 0.150, "delta_g_a_to_b_ev": 0.165}
{"tautomer_a": "NC(C=O)C(=O)OCS", "tautomer_b": "NC(=CO)C(=O)OCS", "delta_h_a_to_b_ev": -0.088, "delta_g_a_to_b_ev": -0.078}
{"tautomer_a": "NC(CO)C(=O)OCF", "tautomer_b": "N=C(CO)C(O)OCF", "delta_h_a_to_b_ev": 0.706, "delta_g_a_to_b_ev": 0.741}
{"tautomer_a": "NC(CO)C(=O)OCF", "tautomer_b": "NC(=CO)C(O)OCF", "delta_h_a_to_b_ev": 0.758, "delta_g_a_to_b_ev": 0.748}
{"tautomer_a": "NC(CO)C(=O)OCF", "tautomer_b": "NC(C=O)C(O)OCF", "delta_h_a_to_b_ev": 0.520, "delta_g_a_to_b_ev": 0.534}
{"tautomer_a": "NC(CO)C(=O)OCF", "tautomer_b": "NC(CO)=C(O)OCF", "delta_h_a_to_b_ev": 0.909, "delta_g_a_to_b_ev": 0.915}
{"tautomer_a": "NC(CO)C(=O)OCO", "tautomer_b": "NC(CO)=C(O)OCO", "delta_h_a_to_b_ev": 1.079, "delta_g_a_to_b_ev": 1.091}
{"tautomer_a": "NC(CO)C(=O)OCO", "tautomer_b": "N=C(CO)C(O)OCO", "delta_h_a_to_b_ev": 0.909, "delta_g_a_to_b_ev": 0.902}
{"tautomer_a": "NC(CO)C(=O)OCO", "tautomer_b": "NC(C=O)C(O)OCO", "delta_h_a_to_b_ev": 0.676, "delta_g_a_to_b_ev": 0.668}
{"tautomer_a": "NC(CO)C(=O)OCO", "tautomer_b": "NC(=CO)C(O)OCO", "delta_h_a_to_b_ev": 0.905, "delta_g_a_to_b_ev": 0.899}
{"tautomer_a": "NC(Cl)C(=O)OCF", "tautomer_b": "N=C(Cl)C(O)OCF", "delta_h_a_to_b_ev": 0.685, "delta_g_a_to_b_ev": 0.694}
{"tautomer_a": "NC(Cl)C(=O)OCF", "tautomer_b": "NC(Cl)=C(O)OCF", "delta_h_a_to_b_ev": 1.102, "delta_g_a_to_b_ev": 1.092}
{"tautomer_a": "NC(F)C(=O)OCBr", "tautomer_b": "N=C(F)C(O)OCBr", "delta_h_a_to_b_ev": 0.588, "delta_g_a_to_b_ev": 0.599}
{"tautomer_a": "NC(F)C(=O)OCBr", "tautomer_b": "NC(F)=C(O)OCBr", "delta_h_a_to_b_ev": 1.143, "delta_g_a_to_b_ev": 1.151}
{"tautomer_a": "NC(F)C(=O)OCC=O", "tautomer_b": "NC(F)=C(O)OCC=O", "delta_h_a_to_b_ev": 1.245, "delta_g_a_to_b_ev": 1.263}
{"tautomer_a": "NC(F)C(=O)OCC=O", "tautomer_b": "NC(F)=C(O)OC=CO", "delta_h_a_to_b_ev": 1.490, "delta_g_a_to_b_ev": 1.491}
{"tautomer_a": "NC(F)C(=O)OCC=O", "tautomer_b": "N=C(F)C(O)OCC=O", "delta_h_a_to_b_ev": 0.744, "delta_g_a_to_b_ev": 0.770}
{"tautomer_a": "NC(F)C(=O)OCC=O", "tautomer_b": "N=C(F)C(O)OC=CO", "delta_h_a_to_b_ev": 0.956, "delta_g_a_to_b_ev": 0.954}
{"tautomer_a": "NC(F)C(=O)OCCO", "tautomer_b": "N=C(F)C(O)OCCO", "delta_h_a_to_b_ev": 0.775, "delta_g_a_to_b_ev": 0.784}
{"tautomer_a": "NC(F)C(=O)OCCO", "tautomer_b": "NC(F)=C(O)OCCO", "delta_h_a_to_b_ev": 1.328, "delta_g_a_to_b_ev": 1.344}
{"tautomer_a": "NC(F)C(=O)OCS", "tautomer_b": "N=C(F)C(O)OCS", "delta_h_a_to_b_ev": 0.709, "delta_g_a_to_b_ev": 0.706}
{"tautomer_a": "NC(F)C(=O)OCS", "tautomer_b": "NC(F)=C(O)OCS", "delta_h_a_to_b_ev": 1.273, "delta_g_a_to_b_ev": 1.253}
{"tautomer_a": "NC(N)C(=O)OCCO", "tautomer_b": "N=C(N)C(O)OCCO", "delta_h_a_to_b_ev": 0.250, "delta_g_a_to_b_ev": 0.282}
{"tautomer_a": "NC(N)C(=O)OCCO", "tautomer_b": "NC(N)=C(O)OCCO", "delta_h_a_to_b_ev": 0.980, "delta_g_a_to_b_ev": 0.975}
{"tautomer_a": "NC(N)C(=O)OCF", "tautomer_b": "N=C(N)C(O)OCF", "delta_h_a_to_b_ev": 0.349, "delta_g_a_to_b_ev": 0.360}
{"tautomer_a": "NC(N)C(=O)OCF", "tautomer_b": "NC(N)=C(O)OCF", "delta_h_a_to_b_ev": 0.886, "delta_g_a_to_b_ev": 0.887}